## Computed conformers (gas phase, atoms numbered as in the SMILES, hydrogens last, ±0.1 kcal/mol)

### O=C(c1cccnc1)[C@@H]1CN[C@@H]2CCC[C@H](CC3CNCNC3)[C@H]21

{"conformer": "1", "shape": "O1-C2-C3-C4 4°; O1-C2-C9-C10 53°; C15-C16-C17-C18 60°; C16-C17-C18-C19 172°; N11 on C12 equatorial; C17 on C16 equatorial; C9 on C24 equatorial; C17 on C18 axial", "relative_energy_kcal_per_mol": 0.00}
{"conformer": "2", "shape": "O1-C2-C3-C4 1°; O1-C2-C9-C10 106°; C15-C16-C17-C18 165°; C16-C17-C18-C19 -58°; N11 on C12 equatorial; C17 on C16 equatorial; C9 on C24 equatorial; C17 on C18 axial", "relative_energy_kcal_per_mol": 1.24}
{"conformer": "3", "shape": "O1-C2-C3-C4 1°; O1-C2-C9-C10 105°; C15-C16-C17-C18 91°; C16-C17-C18-C19 73°; N11 on C12 equatorial; C17 on C16 equatorial; C9 on C24 equatorial; C17 on C18 axial", "relative_energy_kcal_per_mol": 4.61}
{"conformer": "4", "shape": "O1-C2-C3-C4 0°; O1-C2-C9-C10 107°; C15-C16-C17-C18 58°; C16-C17-C18-C19 176°", "relative_energy_kcal_per_mol": 6.43}
{"conformer": "5", "shape": "O1-C2-C3-C4 -179°; O1-C2-C9-C10 106°; C15-C16-C17-C18 76°; C16-C17-C18-C19 37°; N11 on C12 equatorial; C17 on C16 equatorial; C9 on C24 equatorial; C17 on C18 axial", "relative_energy_kcal_per_mol": 7.85}

### O=C(c1cccnc1)N(O)[C@@]12CCCS[C@@H]1OC2

{"conformer": "1", "shape": "O1-C2-C3-C4 -55°; O1-C2-N9-O10 5°; C2-N9-O10-H23 -2°; C2-N9-C11-C12 -54°; hydrogen bond O10-H···O1 1.85 Å", "relative_energy_kcal_per_mol": 0.00}
{"conformer": "2", "shape": "O1-C2-C3-C4 115°; O1-C2-N9-O10 6°; C2-N9-O10-H23 -3°; C2-N9-C11-C12 -57°; hydrogen bond O10-H···O1 1.85 Å", "relative_energy_kcal_per_mol": 0.06}
{"conformer": "3", "shape": "O1-C2-C3-C4 -32°; O1-C2-N9-O10 147°; C2-N9-O10-H23 129°; C2-N9-C11-C12 73°", "relative_energy_kcal_per_mol": 0.38}
{"conformer": "4", "shape": "O1-C2-C3-C4 54°; O1-C2-N9-O10 -6°; C2-N9-O10-H23 3°; C2-N9-C11-C12 53°; hydrogen bond O10-H···O1 1.85 Å", "relative_energy_kcal_per_mol": 1.04}
{"conformer": "5", "shape": "O1-C2-C3-C4 135°; O1-C2-N9-O10 0°; C2-N9-O10-H23 1°; C2-N9-C11-C12 120°; hydrogen bond O10-H···O1 1.85 Å", "relative_energy_kcal_per_mol": 1.33}